**Computed conformers (gas phase, atoms numbered as in the SMILES, hydrogens last, ±0.004 eV)**

C[Si](C)(C)CC(=O)/C=C\B(O)O:

conformer	shape	ΔE (eV)
1	C1-Si2-C5-C6 -177°; Si2-C5-C6-O7 -87°; C5-C6-C8-C9 -180°; C8-C9-B10-O11 2°; C9-B10-O11-H26 -1°; hydrogen bond O11-H···O7 1.70 Å	0.000
2	C1-Si2-C5-C6 -177°; Si2-C5-C6-O7 -87°; C5-C6-C8-C9 178°; C8-C9-B10-O11 3°; C9-B10-O11-H26 -1°; hydrogen bond O11-H···O7 1.71 Å	0.156
3	C1-Si2-C5-C6 -54°; Si2-C5-C6-O7 -84°; C5-C6-C8-C9 -168°; C8-C9-B10-O11 93°; C9-B10-O11-H26 178°	0.203

CC(C)(C)c1coc(S)n1:

conformer	shape	ΔE (eV)
1	C1-C2-C5-C6 0°; O7-C8-S9-H21 180°	0.000
2	C1-C2-C5-C6 0°; O7-C8-S9-H21 0°	0.016
3	C1-C2-C5-C6 -180°; O7-C8-S9-H21 180°	0.112

O[C@H](/C=C/C(F)(F)F)c1ccc(Cl)cc1:

conformer	shape	ΔE (eV)
1	H16-O1-C2-C3 173°; O1-C2-C3-C4 -2°; C3-C4-C5-F6 122°; O1-C2-C9-C10 -126°	0.000
2	H16-O1-C2-C3 -178°; O1-C2-C3-C4 -135°; C3-C4-C5-F6 -121°; O1-C2-C9-C10 -138°	0.041
3	H16-O1-C2-C3 -55°; O1-C2-C3-C4 121°; C3-C4-C5-F6 -120°; O1-C2-C9-C10 24°	0.046
4	H16-O1-C2-C3 -66°; O1-C2-C3-C4 -8°; C3-C4-C5-F6 1°; O1-C2-C9-C10 -136°	0.055

O[C@H](/C=C\C(F)(F)F)c1ccc(Cl)cc1:

conformer	shape	ΔE (eV)
1	H16-O1-C2-C3 -64°; O1-C2-C3-C4 120°; C3-C4-C5-F6 -177°; O1-C2-C9-C10 -163°	0.000
2	H16-O1-C2-C3 176°; O1-C2-C3-C4 140°; C3-C4-C5-F6 -98°; O1-C2-C9-C10 44°	0.036
3	H16-O1-C2-C3 177°; O1-C2-C3-C4 142°; C3-C4-C5-F6 -115°; O1-C2-C9-C10 -144°	0.037

CC(=O)Oc1cc(C(F)(F)F)[nH]n1:

conformer	shape	ΔE (eV)
1	C1-C2-O4-C5 -180°; C2-O4-C5-C6 0°; C6-C7-C8-F9 -60°	0.000
2	C1-C2-O4-C5 180°; C2-O4-C5-C6 -1°; C6-C7-C8-F9 -33°	0.020
3	C1-C2-O4-C5 6°; C2-O4-C5-C6 -115°; C6-C7-C8-F9 -59°	0.171

CS[C@H]1CCC(=O)[C@H](c2ccccc2)C1:

conformer	shape	ΔE (eV)
1	C1-S2-C3-C4 172°; C6-C8-C9-C10 125°	0.000
2	C1-S2-C3-C4 69°; C6-C8-C9-C10 126°	0.008
3	C1-S2-C3-C4 168°; C6-C8-C9-C10 -137°	0.011
4	C1-S2-C3-C4 -62°; C6-C8-C9-C10 -132°	0.033